**Bond dissociation enthalpies, computed (isolated molecules, 298.15 K, machine-learned potential, ±0.5 kcal/mol)**

CC(=O)C=CC[N+](=O)[O-]:

bond: radicals formed | bond dissociation enthalpy (kcal/mol)
C-C: methyl radical ([CH3]) + O=[C]C=CC[N+](=O)[O-] | 85.6
C-C: acetyl radical (C[C]=O) + [CH]=CC[N+](=O)[O-] | 95.8
C-C: [CH]=CC(C)=O + [CH2][N+](=O)[O-] | 99.5
C-H: [CH2]C(=O)C=CC[N+](=O)[O-] + hydrogen atom ([H]) | 95.9
C-H: CC(=O)[C]=CC[N+](=O)[O-] + hydrogen atom ([H]) | 109.9
C-H: CC(=O)C=[C]C[N+](=O)[O-] + hydrogen atom ([H]) | 109.9
C-H: CC(=O)C=C[CH][N+](=O)[O-] + hydrogen atom ([H]) | 83.0
C-N: [CH2]C=CC(C)=O + O=[N+][O-] | 42.0

CC(=O)CC=CBr:

C-C: methyl radical ([CH3]) + O=[C]CC=CBr | 85.5
C-C: acetyl radical (C[C]=O) + [CH2]C=CBr | 68.1
C-C: [CH2]C(C)=O + [CH]=CBr | 95.0
C-Br: [CH]=CCC(C)=O + bromine atom ([Br]) | 81.4
C-H: [CH2]C(=O)CC=CBr + hydrogen atom ([H]) | 96.5
C-H: CC(=O)[CH]C=CBr + hydrogen atom ([H]) | 80.5
C-H: CC(=O)C[C]=CBr + hydrogen atom ([H]) | 107.6
C-H: CC(=O)CC=[C]Br + hydrogen atom ([H]) | 109.6

CC(=O)CC=CC=O:

C-C: methyl radical ([CH3]) + O=[C]CC=CC=O | 85.2
C-C: acetyl radical (C[C]=O) + [CH2]C=CC=O | 66.1
C-C: [CH2]C(C)=O + [CH]=CC=O | 96.6
C-C: [CH]=CCC(C)=O + formyl radical ([CH]=O) | 97.8
C-H: [CH2]C(=O)CC=CC=O + hydrogen atom ([H]) | 96.5
C-H: CC(=O)[CH]C=CC=O + hydrogen atom ([H]) | 79.9
C-H: CC(=O)C[C]=CC=O + hydrogen atom ([H]) | 109.6
C-H: CC(=O)CC=[C]C=O + hydrogen atom ([H]) | 112.7
C-H: CC(=O)CC=C[C]=O + hydrogen atom ([H]) | 90.7

CC(=O)CC=CCC=O:

C-C: methyl radical ([CH3]) + O=[C]CC=CCC=O | 84.6
C-C: acetyl radical (C[C]=O) + [CH2]C=CCC=O | 68.9
C-C: [CH2]C(C)=O + [CH]=CCC=O | 95.5
C-C: [CH]=CCC(C)=O + [CH2]C=O | 94.0
C-C: [CH2]C=CCC(C)=O + formyl radical ([CH]=O) | 68.9
C-H: [CH2]C(=O)CC=CCC=O + hydrogen atom ([H]) | 96.0
C-H: CC(=O)[CH]C=CCC=O + hydrogen atom ([H]) | 80.4
C-H: CC(=O)C[C]=CCC=O + hydrogen atom ([H]) | 108.7
C-H: CC(=O)CC=[C]CC=O + hydrogen atom ([H]) | 109.6
C-H: CC(=O)CC=C[CH]C=O + hydrogen atom ([H]) | 79.5
C-H: CC(=O)CC=CC[C]=O + hydrogen atom ([H]) | 89.4

CC(=O)CC=CCN:

C-C: methyl radical ([CH3]) + NCC=CC[C]=O | 84.3
C-C: acetyl radical (C[C]=O) + [CH2]C=CCN | 68.8
C-C: [CH2]C(C)=O + [CH]=CCN | 95.2
C-C: [CH]=CCC(C)=O + [CH2]N | 93.8
C-N: [CH2]C=CCC(C)=O + amino radical ([NH2]) | 71.2
C-H: [CH2]C(=O)CC=CCN + hydrogen atom ([H]) | 96.4
C-H: CC(=O)[CH]C=CCN + hydrogen atom ([H]) | 80.2
C-H: CC(=O)C[C]=CCN + hydrogen atom ([H]) | 109.3
C-H: CC(=O)CC=[C]CN + hydrogen atom ([H]) | 108.2
C-H: CC(=O)CC=C[CH]N + hydrogen atom ([H]) | 77.3
N-H: CC(=O)CC=CC[NH] + hydrogen atom ([H]) | 100.5

CC(=O)CC=CCS:

C-C: methyl radical ([CH3]) + O=[C]CC=CCS | 84.5
C-C: acetyl radical (C[C]=O) + [CH2]C=CCS | 68.4
C-C: [CH2]C(C)=O + [CH]=CCS | 95.6
C-C: [CH]=CCC(C)=O + [CH2]S | 95.4
C-S: [CH2]C=CCC(C)=O + sulfanyl radical ([SH]) | 60.8
C-H: [CH2]C(=O)CC=CCS + hydrogen atom ([H]) | 96.3
C-H: CC(=O)[CH]C=CCS + hydrogen atom ([H]) | 80.0
C-H: CC(=O)C[C]=CCS + hydrogen atom ([H]) | 109.4
C-H: CC(=O)CC=[C]CS + hydrogen atom ([H]) | 110.0
C-H: CC(=O)CC=C[CH]S + hydrogen atom ([H]) | 82.9
S-H: CC(=O)CC=CC[S] + hydrogen atom ([H]) | 87.9